## Computed conformers (gas phase, atoms numbered as in the SMILES, hydrogens last, ±0.4 kJ/mol)

### C=CO[C@@H](/C=C/C(C)(C)C)C(N)=O

conformer: shape, ΔE (kJ/mol)
1: C1-C2-O3-C4 6°; C2-O3-C4-C5 163°; O3-C4-C5-C6 -1°; C5-C6-C7-C8 1°; O3-C4-C11-N12 -27°, 0.0
2: C1-C2-O3-C4 -9°; C2-O3-C4-C5 84°; O3-C4-C5-C6 1°; C5-C6-C7-C8 0°; O3-C4-C11-N12 -5°, 0.1
3: C1-C2-O3-C4 5°; C2-O3-C4-C5 166°; O3-C4-C5-C6 -128°; C5-C6-C7-C8 0°; O3-C4-C11-N12 -34°, 0.9
4: C1-C2-O3-C4 -2°; C2-O3-C4-C5 77°; O3-C4-C5-C6 -136°; C5-C6-C7-C8 123°; O3-C4-C11-N12 -16°, 2.3

### C=CO[C@@H](/C=C\C(C)(C)C)C(N)=O

1: C1-C2-O3-C4 5°; C2-O3-C4-C5 165°; O3-C4-C5-C6 -152°; C5-C6-C7-C8 -104°; O3-C4-C11-N12 -29°, 0.0
2: C1-C2-O3-C4 176°; C2-O3-C4-C5 69°; O3-C4-C5-C6 -151°; C5-C6-C7-C8 -105°; O3-C4-C11-N12 -11°, 5.2
3: C1-C2-O3-C4 168°; C2-O3-C4-C5 162°; O3-C4-C5-C6 -152°; C5-C6-C7-C8 18°; O3-C4-C11-N12 -19°, 6.7
4: C1-C2-O3-C4 168°; C2-O3-C4-C5 65°; O3-C4-C5-C6 -130°; C5-C6-C7-C8 179°; O3-C4-C11-N12 -19°, 9.5

### C1C[C@@H]2CCSCC[C@H]2CO1

1: C4 on C3 equatorial; C8 on C9 equatorial, 0.0
2: C4 on C3 equatorial; C8 on C9 equatorial, 2.6
3: differs in other angles, 13.0
4: differs in other angles, 19.9
5: differs in other angles, 21.7

### C[C@@H](C#N)CCO

1: C1-C2-C5-C6 177°; C2-C5-C6-O7 -61°; C5-C6-O7-H16 173°, 0.0
2: C1-C2-C5-C6 172°; C2-C5-C6-O7 -61°; C5-C6-O7-H16 -75°, 4.3
3: C1-C2-C5-C6 60°; C2-C5-C6-O7 55°; C5-C6-O7-H16 176°, 4.5
4: C1-C2-C5-C6 63°; C2-C5-C6-O7 55°; C5-C6-O7-H16 70°, 6.0
5: C1-C2-C5-C6 177°; C2-C5-C6-O7 -177°; C5-C6-O7-H16 -175°, 6.2

### CO[C@H]1C[C@@](NC(=O)c2cnc(Cl)[nH]2)(N(C)C)C1

1: C1-O2-C3-C4 72°; C4-C5-N6-C7 49°; C5-N6-C7-O8 -2°; N6-C7-C9-C10 -1°; C4-C5-N15-C16 -67°, 0.0
2: C1-O2-C3-C4 -177°; C4-C5-N6-C7 49°; C5-N6-C7-O8 -1°; N6-C7-C9-C10 -1°; C4-C5-N15-C16 -67°, 0.9
3: C1-O2-C3-C4 76°; C4-C5-N6-C7 -50°; C5-N6-C7-O8 2°; N6-C7-C9-C10 3°; C4-C5-N15-C16 -66°, 6.9
4: C1-O2-C3-C4 -177°; C4-C5-N6-C7 -140°; C5-N6-C7-O8 153°; N6-C7-C9-C10 165°; C4-C5-N15-C16 63°; hydrogen bond N14-H···N15 1.83 Å, 9.0

### NCC#Cc1ccnnc1Cl

1: H12-N1-C2-C3 58°, 0.0
2: H12-N1-C2-C3 59°, 1.2
3: H12-N1-C2-C3 -180°, 5.9